Conformers (computed, gas phase, atoms numbered as in the SMILES, hydrogens last, machine-learned potential, ±0.004 eV)

C[S@](=O)CC(O)=C=O:

conformer: shape, relative energy (eV)
- 1: C1-S2-C4-C5 72°; S2-C4-C5-O6 68°; C4-C5-O6-H14 -56°; hydrogen bond O6-H···O3 1.94 Å, 0.000
- 2: C1-S2-C4-C5 158°; S2-C4-C5-O6 -72°; C4-C5-O6-H14 54°; hydrogen bond O6-H···O3 1.95 Å, 0.045
- 3: C1-S2-C4-C5 58°; S2-C4-C5-O6 -93°; C4-C5-O6-H14 -98°, 0.188
- 4: C1-S2-C4-C5 178°; S2-C4-C5-O6 76°; C4-C5-O6-H14 -84°, 0.199
- 5: C1-S2-C4-C5 -67°; S2-C4-C5-O6 80°; C4-C5-O6-H14 89°, 0.207

C[S@](=O)CC(S)=C=O:

- 1: C1-S2-C4-C5 69°; S2-C4-C5-S6 81°; C4-C5-S6-H14 -71°, 0.000
- 2: C1-S2-C4-C5 177°; S2-C4-C5-S6 84°; C4-C5-S6-H14 -81°, 0.018
- 3: C1-S2-C4-C5 168°; S2-C4-C5-S6 -85°; C4-C5-S6-H14 69°, 0.029
- 4: C1-S2-C4-C5 -73°; S2-C4-C5-S6 -72°; C4-C5-S6-H14 -87°, 0.061

CSC(=C=O)CC=O:

- 1: C1-S2-C3-C4 -92°; S2-C3-C6-C7 -78°; C3-C6-C7-O8 -4°, 0.000
- 2: C1-S2-C3-C4 102°; S2-C3-C6-C7 -57°; C3-C6-C7-O8 139°, 0.014

CSC(=C=O)CCCO:

- 1: C1-S2-C3-C4 101°; S2-C3-C6-C7 -66°; C3-C6-C7-C8 -61°; C6-C7-C8-O9 -57°; C7-C8-O9-H19 178°, 0.000
- 2: C1-S2-C3-C4 -92°; S2-C3-C6-C7 -70°; C3-C6-C7-C8 -62°; C6-C7-C8-O9 -59°; C7-C8-O9-H19 177°, 0.024
- 3: C1-S2-C3-C4 -101°; S2-C3-C6-C7 -136°; C3-C6-C7-C8 64°; C6-C7-C8-O9 58°; C7-C8-O9-H19 68°, 0.058
- 4: C1-S2-C3-C4 100°; S2-C3-C6-C7 132°; C3-C6-C7-C8 -63°; C6-C7-C8-O9 -58°; C7-C8-O9-H19 -67°, 0.059

CSC(=C=O)C[N+](=O)[O-]:

- 1: C1-S2-C3-C4 -96°; S2-C3-C6-N7 -78°; C3-C6-N7-O8 -47°, 0.000
- 2: C1-S2-C3-C4 -95°; S2-C3-C6-N7 -81°; C3-C6-N7-O8 153°, 0.002
- 3: C1-S2-C3-C4 -101°; S2-C3-C6-N7 72°; C3-C6-N7-O8 28°, 0.050